Calculated reaction enthalpies from bond strengths (gas phase, 298.15 K, bond dissociation enthalpies in kJ/mol, from a machine-learned potential, ±2 kJ/mol)

N#Cc1cncnc1 + OO -> O + N#Cc1cnc(O)nc1: ΔH -327.8 kJ/mol
  broken: H-C in N#Cc1cncnc1 459.8, O-O in OO 209.5
  formed: H-O in O 496.4, C-O in N#Cc1cnc(O)nc1 500.7

N#Cc1ncc(F)cn1 + F -> Fc1cnc(F)nc1 + C#N: ΔH 26.6 kJ/mol
  broken: C-C in N#Cc1ncc(F)cn1 525.1, F-H in F 570.3
  formed: C-F in Fc1cnc(F)nc1 540.5, C-H in C#N 528.3